Computed reaction enthalpies from bond strengths (gas phase, 298.15 K, bond dissociation enthalpies in kJ/mol, ±2 kJ/mol)

CC(=O)NC1CCCCC1C=O + OO → O=CO + CC(=O)NC1CCCCC1O; broken C-C in CC(=O)NC1CCCCC1C=O 350.4, O-O in OO 209.5; formed C-O in O=CO 456.8, C-O in CC(=O)NC1CCCCC1O 411.3; ΔH 559.9 - 868.1 = -308.2 kJ/mol

CC(=O)NC1CCCCC1CN + Cl → CC(=O)NC1C(Cl)CCCC1CN + [H][H]; broken C-H in CC(=O)NC1CCCCC1CN 420.1, Cl-H in Cl 431.1; formed C-Cl in CC(=O)NC1C(Cl)CCCC1CN 366.1, H-H in [H][H] 435.4; ΔH 851.2 - 801.5 = 49.7 kJ/mol